Conformers (calculated, isolated molecules, atoms numbered as in the SMILES, hydrogens last, from a machine-learned potential, ±0.004 eV)

**CCc1ccc(CC(C)=O)s1**

conformer: shape | energy above the lowest (eV)
1: C1-C2-C3-C4 -111°; C5-C6-C7-C8 109°; C6-C7-C8-C9 -49° | 0.000
2: C1-C2-C3-C4 110°; C5-C6-C7-C8 108°; C6-C7-C8-C9 -45° | 0.001
3: C1-C2-C3-C4 -110°; C5-C6-C7-C8 72°; C6-C7-C8-C9 64° | 0.011
4: C1-C2-C3-C4 111°; C5-C6-C7-C8 65°; C6-C7-C8-C9 62° | 0.012
5: C1-C2-C3-C4 -2°; C5-C6-C7-C8 108°; C6-C7-C8-C9 -44° | 0.012

**CS[C@@H](C)c1cn[nH]n1**

1: C1-S2-C3-C4 177°; S2-C3-C5-C6 -65° | 0.000
2: C1-S2-C3-C4 -65°; S2-C3-C5-C6 69° | 0.026
3: C1-S2-C3-C4 175°; S2-C3-C5-C6 95° | 0.051
4: C1-S2-C3-C4 68°; S2-C3-C5-C6 55° | 0.066